Electron affinities of radicals (calculated, gas phase, 298.15 K, ±0.5 kcal/mol)

radical: anion | electron affinity (kcal/mol)
- CC(C[NH])C1CCC1: CC(C[NH-])C1CCC1 | 18.2
- CN1CCC[C]1C(=O)O: CN1CCC[C-]1C(=O)O | 20.6
- [NH]CC1CNC1=O: [NH-]CC1CNC1=O | 26.5
- NC[C]1CNC1=O: NC[C-]1CNC1=O | 40.1
- CCC(=O)[CH]Br: CCC(=O)[CH-]Br | 46.9
- C[CH]C(=O)CBr: C[CH-]C(=O)CBr | 47.0
- C#Cc1cc([S])[nH]n1: C#Cc1cc([S-])[nH]n1 | 63.1
- O=C(O)[CH]c1ncon1: O=C(O)[CH-]c1ncon1 | 63.4
- NCC1C[N]C1=O: NCC1C[N-]C1=O | 65.6
- C#CC1=N[N]C(S)=C1: C#Cc1cc(S)[n-]n1 | 71.3
- [C]#Cc1cc(S)[nH]n1: [C-]#Cc1cc(S)[nH]n1 | 74.1
- [O]C(=O)Cc1ncon1: O=C([O-])Cc1ncon1 | 87.4